Computed positions (nm) and forces (kJ/mol/nm, ±9), distorted molecules. Atoms in the order of the SMILES, hydrogens last

**CC(=O)O/C=N\N**

Energy above the relaxed shape: 16.0 kJ/mol

atom x y z Fx Fy Fz
C1 0.0922 0.1508 0.1427 -174 124 341
C2 0.1225 0.0485 0.0414 -2766 -664 119
O3 0.2250 0.0115 0.0009 3117 -467 -802
O4 0.0053 -0.0104 -0.0021 -902 -229 -305
C5 0.0116 -0.1144 -0.0959 -1127 407 391
N6 -0.0942 -0.1667 -0.1458 591 634 866
N7 -0.2169 -0.1212 -0.0955 86 -833 -989
H8 0.0412 0.1048 0.2279 82 86 -213
H9 0.1863 0.1925 0.1737 156 386 192
H10 0.0258 0.2248 0.0988 55 127 118
H11 0.1091 -0.1484 -0.1184 611 -274 -365
H12 -0.2851 -0.1396 -0.1699 333 387 675
H13 -0.2144 -0.0254 -0.0654 -61 316 -29

**c1cc(-c2ccc(C3CCC3)s2)ccn1**

Energy above the relaxed shape: 217.4 kJ/mol

atom x y z Fx Fy Fz
C1 -0.1898 -0.4561 0.0406 -3 -27 5
C2 -0.0911 -0.3596 0.0539 11 8 7
C3 -0.1236 -0.2253 0.0336 -24 -28 -20
C4 -0.0226 -0.1206 0.0472 8 4 9
C5 0.0958 -0.1254 0.1161 -28 -6 10
C6 0.1695 -0.0045 0.1083 57 74 10
C7 0.1077 0.0919 0.0333 -70 -2 150
C8 0.1572 0.2279 -0.0003 -1735 -790 2421
C9 0.0616 0.3498 0.0031 -1159 1295 2071
C10 0.1382 0.4075 -0.1177 -2274 2663 496
C11 0.1572 0.2688 -0.1375 9831 -2249 -4286
S12 -0.0427 0.0338 -0.0276 -26 -35 -20
C13 -0.2560 -0.1971 -0.0004 11 39 1
C14 -0.3470 -0.3012 -0.0120 -2 -29 0
N15 -0.3167 -0.4297 0.0080 2 25 1
H16 -0.1656 -0.5606 0.0562 -3 22 -3
H17 0.0101 -0.3890 0.0780 -4 -5 -2
H18 0.1276 -0.2118 0.1725 6 -8 0
H19 0.2650 0.0115 0.1562 -17 -11 -16
H20 0.2451 0.2483 0.0612 131 79 -508
H21 0.0571 0.4076 0.0952 -115 89 148
H22 -0.0394 0.3198 -0.0252 43 7 18
H23 0.0807 0.4587 -0.1945 -95 188 154
H24 0.2200 0.4718 -0.0856 240 -486 -137
H25 0.2898 0.2508 -0.1830 -2957 187 693
H26 0.1194 0.2124 -0.2147 -1834 -986 -1206
H27 -0.2886 -0.0951 -0.0165 7 -18 2
H28 -0.4499 -0.2803 -0.0384 4 3 1

**O=C(/C=C(\O)Cc1ccccc1)CCCO**

Energy above the relaxed shape: 194.7 kJ/mol

atom x y z Fx Fy Fz
O1 -0.0622 -0.1803 -0.1426 -124 200 -2222
C2 -0.0382 -0.1819 -0.0220 -480 1658 817
C3 -0.0419 -0.0621 0.0557 548 1739 -1927
C4 -0.0546 0.0601 -0.0165 -631 -2080 5585
O5 -0.0888 0.0649 -0.1342 -374 -58 -5341
C6 -0.0584 0.1905 0.0522 1775 -74 851
C7 0.0679 0.2659 0.0203 -438 349 -181
C8 0.0774 0.3389 -0.0930 -1205 495 -2133
C9 0.1955 0.4108 -0.1231 -2987 776 -5710
C10 0.3033 0.4062 -0.0521 2073 -1786 6269
C11 0.2924 0.3352 0.0806 1056 1368 -3027
C12 0.1788 0.2675 0.1036 -795 -1708 3670
C13 -0.0197 -0.3081 0.0406 382 -1440 4381
C14 -0.1557 -0.3719 0.0924 3336 -1450 -3025
C15 -0.2445 -0.3822 -0.0244 -3665 -1018 -510
O16 -0.1959 -0.4422 -0.1425 402 -372 458
H17 -0.0179 -0.0571 0.1587 196 -151 634
H18 -0.0770 -0.0276 -0.1751 -350 45 403
H19 -0.1432 0.2469 0.0259 -1021 543 -635
H20 -0.0622 0.1753 0.1581 -35 -192 626
H21 -0.0094 0.3364 -0.1672 1347 265 1057
H22 0.2015 0.4595 -0.2297 -299 -681 2131
H23 0.3946 0.4557 -0.0635 965 729 -856
H24 0.3769 0.3333 0.1480 -108 35 20
H25 0.1654 0.2148 0.2049 379 648 -1514
H26 0.0347 -0.3759 -0.0179 431 -862 -1042
H27 0.0407 -0.2942 0.1354 -390 -61 -952
H28 -0.1874 -0.3147 0.1699 -1419 1505 2077
H29 -0.1328 -0.4734 0.1234 183 11 393
H30 -0.2914 -0.2872 -0.0494 112 312 16
H31 -0.3316 -0.4502 0.0017 795 810 -80
H32 -0.1376 -0.3797 -0.1845 343 445 -235

**C#CCCSCC**

Energy above the relaxed shape: 307.0 kJ/mol

atom x y z Fx Fy Fz
C1 0.2286 -0.0052 -0.2857 7691 -6552 -11569
C2 0.1692 0.0337 -0.1992 -6373 4097 9021
C3 0.0877 0.0826 -0.0803 -915 2269 -7408
C4 0.1170 0.0031 0.0279 3323 6210 6994
S5 0.0308 0.0911 0.1768 -1481 -1775 -766
C6 -0.1513 0.0500 0.1318 315 -3130 6202
C7 -0.1897 -0.1009 0.1117 2491 -340 1198
H8 0.2844 -0.0707 -0.3755 -1798 2495 3012
H9 0.1143 0.1898 -0.0790 -424 -461 755
H10 -0.0202 0.0732 -0.1228 1460 264 1156
H11 0.0922 -0.0882 0.0205 -1531 -6460 -232
H12 0.2230 0.0221 0.0723 -1447 -834 -1280
H13 -0.1701 0.1019 0.0524 -1331 3131 -4334
H14 -0.2164 0.0840 0.2246 1443 -205 -1893
H15 -0.2968 -0.1185 0.0971 370 150 -58
H16 -0.1501 -0.1562 0.2025 -976 602 -623
H17 -0.1255 -0.1507 0.0358 -817 538 -173

**C=C(Cc1ccccc1)C1CC1**

Energy above the relaxed shape: 54.7 kJ/mol

atom x y z Fx Fy Fz
C1 -0.2443 -0.0974 0.0689 -3542 490 -142
C2 -0.1313 -0.0815 0.0068 2785 232 -1093
C3 0.0036 -0.1299 0.0666 -1122 896 -56
C4 0.0992 -0.0175 0.0923 -199 1643 676
C5 0.2185 -0.0024 0.0200 -1402 -1471 3
C6 0.3037 0.0998 0.0416 -322 2085 1666
C7 0.2704 0.1992 0.1383 2331 -410 -1594
C8 0.1547 0.1878 0.2056 -1441 1871 2548
C9 0.0673 0.0855 0.1867 -1416 -2638 -977
C10 -0.1150 -0.0155 -0.1269 -769 131 -445
C11 -0.1112 -0.0986 -0.2534 -1430 -1337 1632
C12 -0.2291 -0.0073 -0.2277 -91 -944 739
H13 -0.2505 -0.1450 0.1657 -60 -31 -8
H14 -0.3439 -0.0604 0.0202 1893 -706 1040
H15 0.0478 -0.1976 -0.0035 270 -601 -318
H16 -0.0177 -0.1790 0.1603 -19 -393 216
H17 0.2412 -0.0764 -0.0543 146 -287 -256
H18 0.3930 0.1070 -0.0121 1135 129 -678
H19 0.3401 0.2810 0.1590 -303 -306 -142
H20 0.1265 0.2620 0.2845 426 -515 -849
H21 -0.0304 0.0784 0.2411 1061 163 -448
H22 -0.0513 0.0713 -0.1269 244 105 84
H23 -0.0457 -0.0777 -0.3314 1042 394 -977
H24 -0.1309 -0.2067 -0.2342 193 971 -393
H25 -0.3228 -0.0570 -0.2010 389 206 -73
H26 -0.2430 0.0809 -0.2865 202 321 -152

**COc1ccc(N(CC(=O)O)C(=O)O)cc1**

Energy above the relaxed shape: 66.7 kJ/mol

atom x y z Fx Fy Fz
C1 0.2267 -0.3567 0.1651 -42 -47 -65
O2 0.1135 -0.3534 0.0804 -143 -248 -124
C3 0.0603 -0.2315 0.0535 1789 1138 1427
C4 0.1209 -0.1110 0.1102 -8844 -101 -6512
C5 0.0482 0.0087 0.0683 1745 -1087 1182
C6 -0.0638 0.0085 -0.0132 197 -281 112
N7 -0.1276 0.1309 -0.0508 52 -34 45
C8 -0.0872 0.1966 -0.1722 28 37 1
C9 0.0319 0.2882 -0.1523 5 -7 61
O10 0.0895 0.3074 -0.0487 -22 -1 -52
O11 0.0661 0.3465 -0.2686 4 11 -19
C12 -0.2054 0.2031 0.0344 -19 16 22
O13 -0.2505 0.3127 0.0098 10 -10 -5
O14 -0.2297 0.1370 0.1494 0 -6 1
C15 -0.1139 -0.1121 -0.0619 -34 -7 -21
C16 -0.0523 -0.2315 -0.0293 189 299 170
H17 0.2535 -0.4614 0.1750 6 19 8
H18 0.2034 -0.3155 0.2634 -13 10 15
H19 0.3102 -0.3017 0.1215 -7 4 -6
H20 0.1973 -0.1090 0.1664 5166 162 3809
H21 0.0868 0.1027 0.1047 -131 169 -78
H22 -0.1692 0.2569 -0.2109 -1 -7 7
H23 -0.0612 0.1219 -0.2469 8 -17 -18
H24 0.1412 0.4042 -0.2496 -3 -4 4
H25 -0.2863 0.1960 0.2003 3 5 -3
H26 -0.2020 -0.1115 -0.1247 4 -4 1
H27 -0.0899 -0.3260 -0.0658 53 -10 38

**N#Cc1ccc(C(O)(O)CC(=O)O)cc1**

Energy above the relaxed shape: 650.0 kJ/mol

atom x y z Fx Fy Fz
N1 -0.3626 0.1775 -0.3994 -3742 1704 -4800
C2 -0.2961 0.1445 -0.3170 3809 -1745 6264
C3 -0.2013 0.1142 -0.2022 -4822 1285 -5948
C4 -0.2510 0.0702 -0.0847 -5874 -947 1399
C5 -0.1722 0.0343 0.0124 553 -1502 2074
C6 -0.0346 0.0478 -0.0108 -4734 -6092 15713
C7 0.0582 0.0117 0.1094 1670 -3638 -6899
O8 0.1670 0.0840 0.1106 3908 4027 143
O9 0.0038 0.0066 0.2194 -5177 178 7674
C10 0.1125 -0.1343 0.0794 1000 2546 -3209
C11 0.2054 -0.1796 0.1738 3733 -2265 3505
O12 0.1972 -0.1632 0.2944 -624 238 -216
O13 0.3207 -0.2484 0.1300 -1065 212 1181
C14 0.0057 0.0946 -0.1079 10224 7388 -19547
C15 -0.0802 0.1245 -0.2452 4965 -1410 7723
H16 -0.3671 0.0558 -0.0670 2449 513 -784
H17 -0.2081 -0.0144 0.1021 10 322 58
H18 0.1500 0.1722 0.1523 104 -1169 -560
H19 0.0563 -0.0497 0.2796 -76 270 132
H20 0.0369 -0.1974 0.0540 -2272 -1927 108
H21 0.1686 -0.1339 -0.0120 298 396 -823
H22 0.3658 -0.2826 0.2145 -1059 938 -1629
H23 0.1412 0.1083 -0.1320 -4143 -327 988
H24 -0.0309 0.1754 -0.3170 864 1005 -2550

**CC(=O)N1C[C@H]1C=O**

Energy above the relaxed shape: 49.2 kJ/mol

atom x y z Fx Fy Fz
C1 -0.0718 -0.1774 0.0693 108 259 -981
C2 -0.0873 -0.0285 0.0868 772 -313 -1424
O3 -0.1018 0.0222 0.1927 -431 996 1625
N4 -0.0856 0.0475 -0.0345 25 -411 212
C5 -0.0314 0.1809 -0.0413 3756 -3540 4993
C6 0.0393 0.0655 -0.1089 -1758 455 -2036
C7 0.1639 0.0166 -0.0552 165 23 1616
O8 0.2557 -0.0268 -0.1176 810 -389 -1037
H9 -0.1297 -0.2051 -0.0204 286 -245 453
H10 -0.1075 -0.2251 0.1594 -43 -178 4
H11 0.0347 -0.2030 0.0521 -579 116 84
H12 -0.0828 0.2477 -0.0904 -2361 3216 -2535
H13 0.0204 0.2124 0.0580 -1000 -235 -1801
H14 0.0245 0.0531 -0.2173 342 117 527
H15 0.1706 0.0193 0.0546 -90 127 303